**Reaction thermochemistry, computed (gas phase, 298.15 K, from a machine-learned potential, ±0.6 kcal/mol)**

| reaction | heat of reaction (kcal/mol) |
| --- | --- |
| O=P(O)(O)OC=CC=NO + water (O) -> O=CC=COP(=O)(O)O + hydroxylamine (NO) | 13.1 |
| O=CC(O)COP(=O)(O)O -> O=CC=COP(=O)(O)O + water (O) | 9.7 |
| O=CC(Br)C(Br)OP(=O)(O)O -> O=CC=COP(=O)(O)O + bromine (BrBr) | 20.6 |
| O=P(O)(O)OC=CC(O)O -> O=CC=COP(=O)(O)O + water (O) | 5.1 |
| O=CCC(Br)OP(=O)(O)O -> O=CC=COP(=O)(O)O + hydrogen bromide (Br) | 15.6 |
| O=CCC(Cl)OP(=O)(O)O -> O=CC=COP(=O)(O)O + hydrogen chloride (Cl) | 13.8 |
| O=C(O)C=COP(=O)(O)O + water (O) -> O=CC=COP(=O)(O)O + hydrogen peroxide (OO) | 88.4 |
| CN=CC=COP(=O)(O)O + water (O) -> O=CC=COP(=O)(O)O + methylamine (CN) | 8.3 |